**Calculated conformers (gas phase, atoms numbered as in the SMILES, hydrogens last, ±0.4 kJ/mol)**

O[C@@H](CCF)[C@H](O)c1ccccc1:

| conformer | shape | ΔE (kJ/mol) |
| --- | --- | --- |
| 1 | H14-O1-C2-C3 -177°; O1-C2-C3-C4 -65°; C2-C3-C4-F5 -66°; O1-C2-C6-O7 55°; C2-C6-O7-H21 -168° | 0.0 |
| 2 | H14-O1-C2-C3 -180°; O1-C2-C3-C4 69°; C2-C3-C4-F5 77°; O1-C2-C6-O7 -175°; C2-C6-O7-H21 79° | 0.7 |
| 3 | H14-O1-C2-C3 -174°; O1-C2-C3-C4 -63°; C2-C3-C4-F5 -179°; O1-C2-C6-O7 53°; C2-C6-O7-H21 -166°; hydrogen bond O1-H···O7 2.19 Å | 3.2 |
| 4 | H14-O1-C2-C3 -22°; O1-C2-C3-C4 62°; C2-C3-C4-F5 -62°; O1-C2-C6-O7 -54°; C2-C6-O7-H21 53° | 3.5 |
| 5 | H14-O1-C2-C3 180°; O1-C2-C3-C4 -61°; C2-C3-C4-F5 -177°; O1-C2-C6-O7 179°; C2-C6-O7-H21 -176° | 5.0 |

NC(=O)c1ccc(-c2ccc(F)cc2)[nH]1:

| conformer | shape | ΔE (kJ/mol) |
| --- | --- | --- |
| 1 | H16-N1-C2-O3 -167°; N1-C2-C4-C5 2°; C6-C7-C8-C9 -153° | 0.0 |
| 2 | H16-N1-C2-O3 10°; N1-C2-C4-C5 163°; C6-C7-C8-C9 -152° | 19.9 |

Cc1ccc(C[P@H]S)cc1:

| conformer | shape | ΔE (kJ/mol) |
| --- | --- | --- |
| 1 | C4-C5-C6-P7 -97°; C5-C6-P7-S8 52°; C6-P7-S8-H19 -49° | 0.0 |
| 2 | C4-C5-C6-P7 -96°; C5-C6-P7-S8 51°; C6-P7-S8-H19 125° | 1.6 |
| 3 | C4-C5-C6-P7 -79°; C5-C6-P7-S8 -76°; C6-P7-S8-H19 109° | 2.8 |
| 4 | C4-C5-C6-P7 84°; C5-C6-P7-S8 169°; C6-P7-S8-H19 -50° | 5.9 |
| 5 | C4-C5-C6-P7 102°; C5-C6-P7-S8 -74°; C6-P7-S8-H19 -53° | 8.6 |

C=CCOC(=O)/C=C/C(F)(F)F:

| conformer | shape | ΔE (kJ/mol) |
| --- | --- | --- |
| 1 | C1-C2-C3-O4 -116°; C2-C3-O4-C5 -79°; C3-O4-C5-O6 0°; O4-C5-C7-C8 178°; C7-C8-C9-F10 -122° | 0.0 |
| 2 | C1-C2-C3-O4 -123°; C2-C3-O4-C5 -179°; C3-O4-C5-O6 0°; O4-C5-C7-C8 179°; C7-C8-C9-F10 -121° | 0.5 |
| 3 | C1-C2-C3-O4 114°; C2-C3-O4-C5 -85°; C3-O4-C5-O6 -3°; O4-C5-C7-C8 179°; C7-C8-C9-F10 -122° | 0.9 |
| 4 | C1-C2-C3-O4 0°; C2-C3-O4-C5 -180°; C3-O4-C5-O6 0°; O4-C5-C7-C8 180°; C7-C8-C9-F10 -121° | 1.0 |
| 5 | C1-C2-C3-O4 122°; C2-C3-O4-C5 178°; C3-O4-C5-O6 -1°; O4-C5-C7-C8 0°; C7-C8-C9-F10 121° | 2.7 |

C=CCOC(=O)/C=C\C(F)(F)F:

| conformer | shape | ΔE (kJ/mol) |
| --- | --- | --- |
| 1 | C1-C2-C3-O4 -1°; C2-C3-O4-C5 -179°; C3-O4-C5-O6 4°; O4-C5-C7-C8 42°; C7-C8-C9-F10 -84° | 0.0 |
| 2 | C1-C2-C3-O4 126°; C2-C3-O4-C5 173°; C3-O4-C5-O6 5°; O4-C5-C7-C8 40°; C7-C8-C9-F10 159° | 0.5 |
| 3 | C1-C2-C3-O4 123°; C2-C3-O4-C5 178°; C3-O4-C5-O6 0°; O4-C5-C7-C8 179°; C7-C8-C9-F10 -61° | 1.1 |
| 4 | C1-C2-C3-O4 -124°; C2-C3-O4-C5 -175°; C3-O4-C5-O6 4°; O4-C5-C7-C8 42°; C7-C8-C9-F10 -84° | 1.3 |
| 5 | C1-C2-C3-O4 0°; C2-C3-O4-C5 180°; C3-O4-C5-O6 0°; O4-C5-C7-C8 -179°; C7-C8-C9-F10 -62° | 1.7 |

N#CC[C@H](O)[C@H]1CO1:

| conformer | shape | ΔE (kJ/mol) |
| --- | --- | --- |
| 1 | C2-C3-C4-O5 -178°; C3-C4-O5-H12 -165°; C3-C4-C6-C7 86°; hydrogen bond O5-H···O8 2.19 Å | 0.0 |
| 2 | C2-C3-C4-O5 66°; C3-C4-O5-H12 -164°; C3-C4-C6-C7 88°; hydrogen bond O5-H···O8 2.18 Å | 0.5 |
| 3 | C2-C3-C4-O5 -66°; C3-C4-O5-H12 -171°; C3-C4-C6-C7 89° | 5.6 |
| 4 | C2-C3-C4-O5 -60°; C3-C4-O5-H12 61°; C3-C4-C6-C7 -138° | 5.9 |
| 5 | C2-C3-C4-O5 59°; C3-C4-O5-H12 -59°; C3-C4-C6-C7 -139° | 6.6 |